Bond dissociation enthalpy by substituent, calculated (gas phase, 298.15 K, machine-learned potential, ±0.02 eV)

substituent: molecule | product | bond dissociation enthalpy (eV)
- dimethylamino: CN(C)c1ccc(C#N)[nH]1 | CN(C)c1c[c]c(C#N)[nH]1 + [H] | 5.208
- methoxy: COc1ccc(C#N)[nH]1 | COc1c[c]c(C#N)[nH]1 + [H] | 5.217
- tert-butyl: CC(C)(C)c1ccc(C#N)[nH]1 | CC(C)(C)c1c[c]c(C#N)[nH]1 + [H] | 5.218
- bromo: N#Cc1ccc(Br)[nH]1 | N#Cc1[c]cc(Br)[nH]1 + [H] | 5.228
- vinyl: C=Cc1ccc(C#N)[nH]1 | C=Cc1c[c]c(C#N)[nH]1 + [H] | 5.232
- 4-pyridyl: N#Cc1ccc(-c2ccncc2)[nH]1 | N#Cc1[c]cc(-c2ccncc2)[nH]1 + [H] | 5.236
- formyl: N#Cc1ccc(C=O)[nH]1 | N#Cc1[c]cc(C=O)[nH]1 + [H] | 5.240
- 4-nitrophenyl: N#Cc1ccc(-c2ccc([N+](=O)[O-])cc2)[nH]1 | N#Cc1[c]cc(-c2ccc([N+](=O)[O-])cc2)[nH]1 + [H] | 5.242

- bromo: O=CCC(=O)c1cccc(Br)c1 | O=[C]CC=O + Brc1c[c]ccc1 | 4.256
- formyl: O=CCC(=O)c1cccc(C=O)c1 | O=[C]CC=O + O=Cc1c[c]ccc1 | 4.264
- fluoro: O=CCC(=O)c1cccc(F)c1 | O=[C]CC=O + Fc1c[c]ccc1 | 4.267
- ethynyl: C#Cc1cccc(C(=O)CC=O)c1 | C#Cc1c[c]ccc1 + O=[C]CC=O | 4.268
- methyl: Cc1cccc(C(=O)CC=O)c1 | Cc1c[c]ccc1 + O=[C]CC=O | 4.289
- cyclopropyl: O=CCC(=O)c1cccc(C2CC2)c1 | O=[C]CC=O + [c]1cccc(C2CC2)c1 | 4.293
- acetamido: CC(=O)Nc1cccc(C(=O)CC=O)c1 | CC(=O)Nc1c[c]ccc1 + O=[C]CC=O | 4.300
- carbamoyl: NC(=O)c1cccc(C(=O)CC=O)c1 | NC(=O)c1c[c]ccc1 + O=[C]CC=O | 4.333

- H: OB(O)CCCBr | OB(O)C[CH]CBr + [H] | 4.014
- acetyl: CC(=O)C(Br)CCB(O)O | CC(=O)C(Br)[CH]CB(O)O + [H] | 4.062
- chloromethyl: OB(O)CCC(Br)CCl | OB(O)C[CH]C(Br)CCl + [H] | 4.106
- 4-chlorophenyl: OB(O)CCC(Br)c1ccc(Cl)cc1 | OB(O)C[CH]C(Br)c1ccc(Cl)cc1 + [H] | 4.135
- mercapto: OB(O)CCC(S)Br | OB(O)C[CH]C(S)Br + [H] | 4.178
- trifluoromethyl: OB(O)CCC(Br)C(F)(F)F | OB(O)C[CH]C(Br)C(F)(F)F + [H] | 4.196